Relaxed molecules, calculated positions (Å). Atoms in the order of the SMILES, hydrogens last

**FC(F)[C@@H]1C[C@@H]1S**

Positions:
F1 1.031 -1.925 0.850
C2 0.768 -1.205 -0.277
F3 0.662 -2.102 -1.295
C4 -0.512 -0.467 -0.116
C5 -0.742 0.776 -0.923
C6 -0.537 0.877 0.562
S7 0.950 1.682 1.121
H8 1.624 -0.563 -0.473
H9 -1.356 -1.114 0.076
H10 0.073 1.109 -1.550
H11 -1.730 0.958 -1.315
H12 -1.413 1.082 1.159
H13 1.182 0.893 2.178

Bonds of each atom but hydrogen, with their lengths:
F1: C2 1.363
C2: F1 1.363, F3 1.361, C4 1.486, H8 1.088
F3: C2 1.361
C4: C2 1.486, C5 1.500, C6 1.506, H9 1.081
C5: C4 1.500, C6 1.502, H10 1.081, H11 1.078
C6: C4 1.506, C5 1.502, S7 1.781, H12 1.080
S7: C6 1.781, H13 1.339

**COC(=O)[C@@H]1C(=O)N[C@H]1c1ccncc1**

Positions:
C1 -2.807 -3.027 -1.327
O2 -1.933 -2.356 -0.408
C3 -1.715 -1.071 -0.690
O4 -2.153 -0.499 -1.655
C5 -0.882 -0.424 0.378
C6 -1.724 0.352 1.429
O7 -2.612 0.073 2.182
N8 -1.059 1.511 1.141
C9 -0.279 0.962 0.027
C10 1.211 1.082 0.142
C11 1.849 1.232 1.367
C12 3.238 1.284 1.398
N13 4.011 1.197 0.313
C14 3.387 1.054 -0.859
C15 2.007 0.996 -0.996
H16 -2.882 -4.044 -0.962
H17 -2.386 -3.003 -2.328
H18 -3.780 -2.545 -1.333
H19 -0.188 -1.128 0.830
H20 -1.293 2.462 1.377
H21 -0.629 1.300 -0.947
H22 1.278 1.313 2.282
H23 3.756 1.404 2.341
H24 4.025 0.989 -1.731
H25 1.561 0.888 -1.976

Bonds of each atom but hydrogen, with their lengths:
C1: O2 1.435, H16 1.083, H17 1.086, H18 1.086
O2: C1 1.435, C3 1.334
C3: O2 1.334, O4 1.204, C5 1.501
O4: C3 1.204
C5: C3 1.501, C6 1.554, C9 1.552, H19 1.087
C6: C5 1.554, O7 1.197, N8 1.367
O7: C6 1.197
N8: C6 1.367, C9 1.467, H20 1.007
C9: C5 1.552, N8 1.467, C10 1.499, H21 1.089
C10: C9 1.499, C11 1.389, C15 1.391
C11: C10 1.389, C12 1.390, H22 1.082
C12: C11 1.390, N13 1.335, H23 1.083
N13: C12 1.335, C14 1.335
C14: N13 1.335, C15 1.388, H24 1.082
C15: C10 1.391, C14 1.388, H25 1.082

Double bonds: C3=O4, C6=O7
Aromatic bonds: C10:C11, C10:C15, C11:C12, C12:N13, N13:C14, C14:C15